Isomers of C7H11NO3, computed (gas phase, 298.15 K, ±0.009 eV)

isomer: relative enthalpy (eV)
NC[C@H](C=O)/C=C/CC(=O)O: 0.000
NC[C@H](C=O)/C=C\CC(=O)O: 0.025